Bonds broken and formed (calculated, gas phase, 298.15 K, bond dissociation enthalpies in kJ/mol, from a machine-learned potential, ±2 kJ/mol)

COC1CCC1c1ccc(Cl)cc1 + OO → COC1(O)CCC1c1ccc(Cl)cc1 + O; broken C-H in COC1CCC1c1ccc(Cl)cc1 400.6, O-O in OO 209.5; formed C-O in COC1(O)CCC1c1ccc(Cl)cc1 423.7, H-O in O 496.4; ΔH 610.1 - 920.1 = -310.0 kJ/mol

NC(O)(S)CC1CO1 + C → CCC(N)(O)S + C1CO1; broken C-C in NC(O)(S)CC1CO1 407.8, C-H in C 438.0; formed C-C in CCC(N)(O)S 375.9, C-H in C1CO1 434.8; ΔH 845.8 - 810.7 = 35.1 kJ/mol

Fc1ncc(Cl)cn1 + S → Fc1ncc(Cl)c(S)n1 + [H][H]; broken C-H in Fc1ncc(Cl)cn1 457.6, S-H in S 380.5; formed C-S in Fc1ncc(Cl)c(S)n1 368.5, H-H in [H][H] 435.4; ΔH 838.1 - 803.9 = 34.2 kJ/mol

NCCC=C=CCF + C → CC=C=CCCN + CF; broken C-C in NCCC=C=CCF 336.6, C-H in C 438.0; formed C-C in CC=C=CCCN 332.7, C-H in CF 422.7; ΔH 774.6 - 755.4 = 19.2 kJ/mol

NCCC(O)F + CCl → CCCN + OC(F)Cl; broken C-C in NCCC(O)F 403.3, C-Cl in CCl 349.7; formed C-C in CCCN 375.2, C-Cl in OC(F)Cl 358.1; ΔH 753.0 - 733.3 = 19.7 kJ/mol

CC(=O)CNC(=O)Nc1ccc(C(F)(F)F)cc1 + [H][H] → CC(=O)CNC(N)=O + FC(F)(F)c1ccccc1; broken N-C in CC(=O)CNC(=O)Nc1ccc(C(F)(F)F)cc1 446.4, H-H in [H][H] 435.4; formed N-H in CC(=O)CNC(N)=O 453.1, C-H in FC(F)(F)c1ccccc1 473.1; ΔH 881.8 - 926.2 = -44.4 kJ/mol